Conformers (calculated, isolated molecules, atoms numbered as in the SMILES, hydrogens last, machine-learned potential, ±0.1 kcal/mol)

C=C/C=C(/CF)C(=O)CC#N

conformer,shape,energy above the lowest (kcal/mol)
1,C1-C2-C3-C4 -180°; C3-C4-C5-F6 124°; C3-C4-C7-O8 -24°; C4-C7-C9-C10 -61°,0.00
2,C1-C2-C3-C4 -179°; C3-C4-C5-F6 110°; C3-C4-C7-O8 18°; C4-C7-C9-C10 -179°,1.57
3,C1-C2-C3-C4 179°; C3-C4-C5-F6 109°; C3-C4-C7-O8 34°; C4-C7-C9-C10 74°,2.58
4,C1-C2-C3-C4 51°; C3-C4-C5-F6 -1°; C3-C4-C7-O8 -149°; C4-C7-C9-C10 28°,4.06
5,C1-C2-C3-C4 43°; C3-C4-C5-F6 -5°; C3-C4-C7-O8 -148°; C4-C7-C9-C10 -129°,4.46

C=C/C=C(/CF)C(=O)CCl

conformer,shape,energy above the lowest (kcal/mol)
1,C1-C2-C3-C4 -180°; C3-C4-C5-F6 123°; C3-C4-C7-O8 -26°; C4-C7-C9-Cl10 -65°,0.00
2,C1-C2-C3-C4 177°; C3-C4-C5-F6 0°; C3-C4-C7-O8 -177°; C4-C7-C9-Cl10 76°,1.83
3,C1-C2-C3-C4 179°; C3-C4-C5-F6 108°; C3-C4-C7-O8 38°; C4-C7-C9-Cl10 75°,2.66

C=C/C=C(\CF)C(=O)CCl

conformer,shape,energy above the lowest (kcal/mol)
1,C1-C2-C3-C4 177°; C3-C4-C5-F6 68°; C3-C4-C7-O8 -177°; C4-C7-C9-Cl10 72°,0.00
2,C1-C2-C3-C4 -178°; C3-C4-C5-F6 -117°; C3-C4-C7-O8 15°; C4-C7-C9-Cl10 71°,0.07
3,C1-C2-C3-C4 179°; C3-C4-C5-F6 5°; C3-C4-C7-O8 -179°; C4-C7-C9-Cl10 73°,0.47
4,C1-C2-C3-C4 180°; C3-C4-C5-F6 28°; C3-C4-C7-O8 171°; C4-C7-C9-Cl10 -68°,0.52
5,C1-C2-C3-C4 180°; C3-C4-C5-F6 1°; C3-C4-C7-O8 179°; C4-C7-C9-Cl10 -180°,1.41

C=C/C=C(/CF)C(=O)F

conformer,shape,energy above the lowest (kcal/mol)
1,C1-C2-C3-C4 180°; C3-C4-C5-F6 0°; C3-C4-C7-O8 1°,0.00
2,C1-C2-C3-C4 -180°; C3-C4-C5-F6 -110°; C3-C4-C7-O8 8°,0.66
3,C1-C2-C3-C4 -49°; C3-C4-C5-F6 0°; C3-C4-C7-O8 170°,5.57
4,C1-C2-C3-C4 40°; C3-C4-C5-F6 7°; C3-C4-C7-O8 -18°,6.06